Bond dissociation enthalpy by substituent, calculated (isolated molecules, 298.15 K, machine-learned potential, ±0.6 kcal/mol)

substituent: molecule | product | bond dissociation enthalpy (kcal/mol)
- acetoxy: CC(=O)Oc1ccc(C(N)=O)s1 | CC(=O)Oc1c[c]c(C(N)=O)s1 + [H] | 114.1
- trifluoromethoxy: NC(=O)c1ccc(OC(F)(F)F)s1 | NC(=O)c1[c]cc(OC(F)(F)F)s1 + [H] | 114.1
- methyl: Cc1ccc(C(N)=O)s1 | Cc1c[c]c(C(N)=O)s1 + [H] | 114.2
- cyclopropyl: NC(=O)c1ccc(C2CC2)s1 | NC(=O)c1[c]cc(C2CC2)s1 + [H] | 114.2
- chloro: NC(=O)c1ccc(Cl)s1 | NC(=O)c1[c]cc(Cl)s1 + [H] | 114.4
- H: NC(=O)c1cccs1 (2-carbamoylthiophene) | NC(=O)c1[c]ccs1 + [H] | 114.4
- aminomethyl: NCc1ccc(C(N)=O)s1 | NCc1c[c]c(C(N)=O)s1 + [H] | 114.6
- ethynyl: C#Cc1ccc(C(N)=O)s1 | C#Cc1c[c]c(C(N)=O)s1 + [H] | 114.7
- hydroxymethyl: NC(=O)c1ccc(CO)s1 | NC(=O)c1[c]cc(CO)s1 + [H] | 114.9
- trifluoromethyl: NC(=O)c1ccc(C(F)(F)F)s1 | NC(=O)c1[c]cc(C(F)(F)F)s1 + [H] | 115.1
- cyano: N#Cc1ccc(C(N)=O)s1 | N#Cc1c[c]c(C(N)=O)s1 + [H] | 115.2

- H: CC(=S)OCc1ccc(C#N)cc1 | C[C]=S + N#Cc1ccc(C[O])cc1 | 94.8
- dihydroxyboryl: N#Cc1ccc(COC(=S)CB(O)O)cc1 | N#Cc1ccc(C[O])cc1 + OB(O)C[C]=S | 95.3
- difluoromethyl: N#Cc1ccc(COC(=S)CC(F)F)cc1 | N#Cc1ccc(C[O])cc1 + FC(F)C[C]=S | 95.3
- isopropyl: CC(C)CC(=S)OCc1ccc(C#N)cc1 | CC(C)C[C]=S + N#Cc1ccc(C[O])cc1 | 95.5
- bromo: N#Cc1ccc(COC(=S)CBr)cc1 | N#Cc1ccc(C[O])cc1 + S=[C]CBr | 95.9
- methylsulfinyl: CS(=O)CC(=S)OCc1ccc(C#N)cc1 | CS(=O)C[C]=S + N#Cc1ccc(C[O])cc1 | 96.0
- methoxycarbonyl: COC(=O)CC(=S)OCc1ccc(C#N)cc1 | COC(=O)C[C]=S + N#Cc1ccc(C[O])cc1 | 96.9

- dimethylamino: CN(C)c1ccc(-c2cccs2)[nH]1 | CN(C)C1=CC=C(c2cccs2)[N]1 + [H] | 70.6
- methoxy: COc1ccc(-c2cccs2)[nH]1 | COC1=CC=C(c2cccs2)[N]1 + [H] | 73.2
- 2-furyl: c1coc(-c2ccc(-c3cccs3)[nH]2)c1 | C1=C(c2ccco2)[N]C(c2cccs2)=C1 + [H] | 80.3
- methylthio: CSc1ccc(-c2cccs2)[nH]1 | CSC1=CC=C(c2cccs2)[N]1 + [H] | 80.6
- vinyl: C=Cc1ccc(-c2cccs2)[nH]1 | C=CC1=CC=C(c2cccs2)[N]1 + [H] | 81.9
- H: c1c[nH]c(-c2cccs2)c1 | C1=C[N]C(c2cccs2)=C1 + [H] | 85.5
- carboxy: O=C(O)c1ccc(-c2cccs2)[nH]1 | O=C(O)C1=CC=C(c2cccs2)[N]1 + [H] | 88.5